Computed conformers (isolated molecules, atoms numbered as in the SMILES, hydrogens last, machine-learned potential, ±0.1 kcal/mol):

COc1ccc(CC=O)cc1

| conformer | shape | ΔE (kcal/mol) |
| --- | --- | --- |
| 1 | C1-O2-C3-C4 1°; C5-C6-C7-C8 -104°; C6-C7-C8-O9 -121° | 0.00 |
| 2 | C1-O2-C3-C4 0°; C5-C6-C7-C8 71°; C6-C7-C8-O9 -121° | 0.02 |
| 3 | C1-O2-C3-C4 179°; C5-C6-C7-C8 -109°; C6-C7-C8-O9 -6° | 1.00 |
| 4 | C1-O2-C3-C4 -92°; C5-C6-C7-C8 89°; C6-C7-C8-O9 0° | 3.92 |

CP(C)C(=O)CC1CCC1

| conformer | shape | ΔE (kcal/mol) |
| --- | --- | --- |
| 1 | C1-P2-C4-O5 -132°; P2-C4-C6-C7 164°; C4-C6-C7-C8 -175° | 0.00 |
| 2 | C1-P2-C4-O5 -14°; P2-C4-C6-C7 -141°; C4-C6-C7-C8 177° | 0.30 |
| 3 | C1-P2-C4-O5 -116°; P2-C4-C6-C7 -162°; C4-C6-C7-C8 69° | 0.30 |
| 4 | C1-P2-C4-O5 -121°; P2-C4-C6-C7 108°; C4-C6-C7-C8 -69° | 0.48 |
| 5 | C1-P2-C4-O5 -133°; P2-C4-C6-C7 164°; C4-C6-C7-C8 -50° | 1.63 |

CP(C)C(=O)CS(C)(=O)=O

| conformer | shape | ΔE (kcal/mol) |
| --- | --- | --- |
| 1 | C1-P2-C4-O5 -29°; P2-C4-C6-S7 -115°; C4-C6-S7-C8 -71° | 0.00 |
| 2 | C1-P2-C4-O5 124°; P2-C4-C6-S7 -105°; C4-C6-S7-C8 -67° | 2.05 |